**Electron affinities of radicals, computed (isolated molecules, 298.15 K, machine-learned potential, ±3 kJ/mol)**

radical: anion; electron affinity (kJ/mol)
N#Cc1ccc(C(O)CC(=O)[CH]S)cc1: N#Cc1ccc(C(O)CC(=O)[CH-]S)cc1; 262.1
N#Cc1ccc(C(O)[CH]C(=O)CS)cc1: N#Cc1ccc(C(O)[CH-]C(=O)CS)cc1; 294.2
N#Cc1ccc(C(O)CC(=O)C[S])cc1: N#Cc1ccc(C(O)CC(=O)C[S-])cc1; 315.2
N#Cc1ccc(C([O])CC(=O)CS)cc1: N#Cc1ccc(C([O-])CC(=O)CS)cc1; 321.2